Calculated geometry and vibrations (isolated molecules, Å, at the energy minimum):

CC(C)(C)/C=C/c1ccncc1, C11H15N

Frequencies (harmonic, cm-1): 19, 70, 94, 111, 230, 234, 250, 275, 291, 309, 342, 363, 384, 428, 464, 486, 550, 610, 678, 749, 779, 814, 867, 874, 886, 946, 948, 962, 962, 978, 1001, 1003, 1009, 1050, 1057, 1090, 1108, 1215, 1234, 1244, 1244, 1269, 1312, 1334, 1342, 1370, 1398, 1402, 1427, 1445, 1486, 1491, 1494, 1510, 1511, 1526, 1532, 1600, 1645, 1703, 3025, 3027, 3032, 3102, 3105, 3108, 3110, 3112, 3113, 3128, 3165, 3170, 3171, 3190, 3201
Zero-point energy: 146.9 kcal/mol
Entropy at 298.15 K (vibrations below 60 cm^-1 counted as 60): 448.6 J/(mol K)
Rotational constants (GHz): 2.518, 0.400, 0.373

27
C11H15N
C 0.2474 -0.4516 -0.3605
C 0.5715 -1.1093 -2.7073
C 0.1509 1.3327 1.3786
C -0.2977 -1.3185 -1.4629
N 1.1149 2.9297 3.5023
H 2.9801 2.2145 3.0174
H 0.5098 -0.0783 -3.0555
C -1.7496 -1.0014 -1.7979
H 2.2382 0.8091 1.1448
H -1.7617 2.1470 1.9422
H -0.8355 3.5099 3.7837
C -0.1863 -2.7812 -1.0202
C -0.6995 2.1285 2.1460
C -0.1794 2.8946 3.1814
C -0.4063 0.5116 0.2975
H -1.8655 0.0280 -2.1379
H -0.5265 -3.4426 -1.8182
H 1.6170 -1.3349 -2.4931
H -2.3976 -1.1545 -0.9346
H -0.7948 -2.9667 -0.1353
C 1.9299 2.1735 2.7576
H 1.2787 -0.6670 -0.0929
C 1.5088 1.3761 1.7050
H -1.4420 0.7163 0.0531
H -2.0931 -1.6600 -2.5957
H 0.8469 -3.0392 -0.7843
H 0.2415 -1.7663 -3.5131

N#Cc1ccc([C@H]2C=C(C(F)F)C2)cc1, C12H9F2N

Frequencies (harmonic, cm-1): 25, 33, 49, 84, 128, 151, 170, 196, 275, 295, 327, 407, 425, 492, 510, 545, 551, 568, 603, 651, 693, 744, 762, 803, 849, 857, 877, 923, 941, 976, 987, 993, 1016, 1040, 1088, 1109, 1122, 1130, 1195, 1198, 1211, 1220, 1225, 1236, 1299, 1328, 1336, 1367, 1375, 1398, 1446, 1482, 1547, 1611, 1660, 1697, 2281, 3070, 3073, 3103, 3130, 3179, 3184, 3202, 3208, 3210
Zero-point energy: 112.7 kcal/mol
Entropy at 298.15 K (vibrations below 60 cm^-1 counted as 60): 479.0 J/(mol K)
Rotational constants (GHz): 1.929, 0.231, 0.214

24
C12H9F2N
C 0.0839 -2.0730 0.3237
H -0.6665 1.1846 2.5712
H 0.4159 -0.8248 2.0942
C -0.8531 1.3597 1.5201
F 2.4017 -2.7433 -2.1777
C -1.3349 1.8087 -1.1807
F 3.0350 -3.7758 -0.3618
C 1.8440 -0.9235 0.3849
C 0.4067 -0.7553 1.0061
C -0.6265 0.6896 -0.7763
H -1.9376 3.1846 1.8642
H -0.8209 -2.6633 0.2819
C -0.3751 0.4511 0.5778
C -1.5671 2.4847 1.1296
C 1.3125 -2.2181 -0.1867
H -1.5280 1.9904 -2.2278
C 1.9486 -3.2721 -1.0077
H 2.6500 -1.0205 1.1100
C -1.8089 2.7109 -0.2244
C -2.5468 3.8692 -0.6374
H 1.2782 -4.0970 -1.2443
H 2.0963 -0.1605 -0.3490
H -0.2651 -0.0108 -1.5181
N -3.1425 4.8045 -0.9719